**Conformers, computed (isolated molecules, atoms numbered as in the SMILES, hydrogens last, machine-learned potential, ±0.1 kcal/mol)**

Nc1ccc(/C=C/C=C/C=C\C=O)cc1:

{"conformer": "1", "shape": "H16-N1-C2-C3 26°; C4-C5-C6-C7 -178°; C6-C7-C8-C9 -180°; C8-C9-C10-C11 -180°; C10-C11-C12-O13 180°", "delta_e_kcal_per_mol": 0.00}
{"conformer": "2", "shape": "H16-N1-C2-C3 -25°; C4-C5-C6-C7 173°; C6-C7-C8-C9 -22°; C8-C9-C10-C11 -179°; C10-C11-C12-O13 180°", "delta_e_kcal_per_mol": 3.35}
{"conformer": "3", "shape": "H16-N1-C2-C3 -158°; C4-C5-C6-C7 -2°; C6-C7-C8-C9 -179°; C8-C9-C10-C11 38°; C10-C11-C12-O13 -171°", "delta_e_kcal_per_mol": 3.38}
{"conformer": "4", "shape": "H16-N1-C2-C3 25°; C4-C5-C6-C7 180°; C6-C7-C8-C9 -11°; C8-C9-C10-C11 -179°; C10-C11-C12-O13 180°", "delta_e_kcal_per_mol": 3.40}

Nc1ccc(/C=C/C=C\C=C/C=O)cc1:

{"conformer": "1", "shape": "H16-N1-C2-C3 -26°; C4-C5-C6-C7 2°; C6-C7-C8-C9 -180°; C8-C9-C10-C11 179°; C10-C11-C12-O13 -180°", "delta_e_kcal_per_mol": 0.00}
{"conformer": "2", "shape": "H16-N1-C2-C3 -158°; C4-C5-C6-C7 167°; C6-C7-C8-C9 -177°; C8-C9-C10-C11 48°; C10-C11-C12-O13 -171°", "delta_e_kcal_per_mol": 2.36}
{"conformer": "3", "shape": "H16-N1-C2-C3 26°; C4-C5-C6-C7 -167°; C6-C7-C8-C9 37°; C8-C9-C10-C11 -168°; C10-C11-C12-O13 -179°", "delta_e_kcal_per_mol": 3.14}
{"conformer": "4", "shape": "H16-N1-C2-C3 -157°; C4-C5-C6-C7 -165°; C6-C7-C8-C9 38°; C8-C9-C10-C11 -171°; C10-C11-C12-O13 6°", "delta_e_kcal_per_mol": 3.75}

CN(C)c1cccc(Cc2ccc(N)cc2)c1:

{"conformer": "1", "shape": "C1-N2-C4-C5 163°; C7-C8-C9-C10 -124°; C8-C9-C10-C11 50°; C12-C13-N14-H31 156°", "delta_e_kcal_per_mol": 0.00}
{"conformer": "2", "shape": "C1-N2-C4-C5 19°; C7-C8-C9-C10 -139°; C8-C9-C10-C11 -121°; C12-C13-N14-H31 155°", "delta_e_kcal_per_mol": 0.00}
{"conformer": "3", "shape": "C1-N2-C4-C5 163°; C7-C8-C9-C10 -62°; C8-C9-C10-C11 -44°; C12-C13-N14-H31 -28°", "delta_e_kcal_per_mol": 0.34}
{"conformer": "4", "shape": "C1-N2-C4-C5 -17°; C7-C8-C9-C10 56°; C8-C9-C10-C11 -119°; C12-C13-N14-H31 -27°", "delta_e_kcal_per_mol": 0.36}
{"conformer": "5", "shape": "C1-N2-C4-C5 -17°; C7-C8-C9-C10 -53°; C8-C9-C10-C11 -57°; C12-C13-N14-H31 -28°", "delta_e_kcal_per_mol": 0.36}

CS[C@H]1CC[C@H]1P(C)C:

{"conformer": "1", "shape": "C1-S2-C3-C4 -179°; C5-C6-P7-C8 -66°", "delta_e_kcal_per_mol": 0.00}
{"conformer": "2", "shape": "C1-S2-C3-C4 167°; C5-C6-P7-C8 -177°", "delta_e_kcal_per_mol": 0.01}
{"conformer": "3", "shape": "C1-S2-C3-C4 69°; C5-C6-P7-C8 -177°", "delta_e_kcal_per_mol": 0.78}
{"conformer": "4", "shape": "C1-S2-C3-C4 -44°; C5-C6-P7-C8 -78°", "delta_e_kcal_per_mol": 1.08}
{"conformer": "5", "shape": "C1-S2-C3-C4 66°; C5-C6-P7-C8 34°", "delta_e_kcal_per_mol": 1.46}

CC(=O)Nc1c[nH]c2cc(C)ccc12:

{"conformer": "1", "shape": "C1-C2-N4-C5 -179°; C2-N4-C5-C6 -1°", "delta_e_kcal_per_mol": 0.00}
{"conformer": "2", "shape": "C1-C2-N4-C5 -9°; C2-N4-C5-C6 108°", "delta_e_kcal_per_mol": 1.97}
{"conformer": "3", "shape": "C1-C2-N4-C5 179°; C2-N4-C5-C6 130°", "delta_e_kcal_per_mol": 3.32}
{"conformer": "4", "shape": "C1-C2-N4-C5 1°; C2-N4-C5-C6 2°", "delta_e_kcal_per_mol": 4.12}

CC(C)(C)C[C@H](CO)CC=O:

{"conformer": "1", "shape": "C1-C2-C5-C6 -55°; C2-C5-C6-C7 -142°; C5-C6-C7-O8 -171°; C6-C7-O8-H26 -46°; C5-C6-C9-C10 -154°; hydrogen bond O8-H···O11 2.22 Å", "delta_e_kcal_per_mol": 0.00}
{"conformer": "2", "shape": "C1-C2-C5-C6 -66°; C2-C5-C6-C7 -92°; C5-C6-C7-O8 142°; C6-C7-O8-H26 55°; C5-C6-C9-C10 -177°; hydrogen bond O8-H···O11 1.92 Å", "delta_e_kcal_per_mol": 1.09}
{"conformer": "3", "shape": "C1-C2-C5-C6 -56°; C2-C5-C6-C7 -141°; C5-C6-C7-O8 -62°; C6-C7-O8-H26 67°; C5-C6-C9-C10 -163°", "delta_e_kcal_per_mol": 1.35}
{"conformer": "4", "shape": "C1-C2-C5-C6 -44°; C2-C5-C6-C7 -61°; C5-C6-C7-O8 -56°; C6-C7-O8-H26 73°; C5-C6-C9-C10 -161°", "delta_e_kcal_per_mol": 1.81}
{"conformer": "5", "shape": "C1-C2-C5-C6 82°; C2-C5-C6-C7 -65°; C5-C6-C7-O8 -57°; C6-C7-O8-H26 180°; C5-C6-C9-C10 -74°", "delta_e_kcal_per_mol": 2.43}